**Calculated conformers (gas phase, atoms numbered as in the SMILES, hydrogens last, machine-learned potential, ±0.1 kcal/mol)**

**C#CCC(C)(C)c1ccccc1N(C)C**

conformer,shape,relative energy (kcal/mol)
1,C2-C3-C4-C5 176°; C3-C4-C7-C8 -123°; C11-C12-N13-C14 -60°,0.00
2,C2-C3-C4-C5 58°; C3-C4-C7-C8 -119°; C11-C12-N13-C14 59°,0.98
3,C2-C3-C4-C5 60°; C3-C4-C7-C8 0°; C11-C12-N13-C14 -63°,2.04

**C#CC[C@](C)(CC(F)F)c1nc(F)co1**

conformer,shape,relative energy (kcal/mol)
1,C2-C3-C4-C5 62°; C3-C4-C6-C7 -61°; C4-C6-C7-F8 66°; C3-C4-C10-N11 133°,0.00
2,C2-C3-C4-C5 179°; C3-C4-C6-C7 44°; C4-C6-C7-F8 60°; C3-C4-C10-N11 130°,0.31
3,C2-C3-C4-C5 -62°; C3-C4-C6-C7 -175°; C4-C6-C7-F8 73°; C3-C4-C10-N11 -129°,0.38
4,C2-C3-C4-C5 -178°; C3-C4-C6-C7 179°; C4-C6-C7-F8 168°; C3-C4-C10-N11 -81°,0.67
5,C2-C3-C4-C5 -59°; C3-C4-C6-C7 -65°; C4-C6-C7-F8 -172°; C3-C4-C10-N11 -149°,0.70

**C#CC[C@](C)(CC)[C@H](Cc1cccnc1)C(=O)c1ccsc1**

conformer,shape,relative energy (kcal/mol)
1,C2-C3-C4-C5 57°; C3-C4-C6-C7 -175°; C3-C4-C8-C9 56°; C4-C8-C9-C10 170°; C8-C9-C10-C11 94°,0.00
2,C2-C3-C4-C5 -178°; C3-C4-C6-C7 159°; C3-C4-C8-C9 -65°; C4-C8-C9-C10 169°; C8-C9-C10-C11 97°,0.32
3,C2-C3-C4-C5 164°; C3-C4-C6-C7 53°; C3-C4-C8-C9 52°; C4-C8-C9-C10 171°; C8-C9-C10-C11 96°,0.58
4,C2-C3-C4-C5 -162°; C3-C4-C6-C7 -60°; C3-C4-C8-C9 -64°; C4-C8-C9-C10 166°; C8-C9-C10-C11 -82°,1.35
5,C2-C3-C4-C5 167°; C3-C4-C6-C7 54°; C3-C4-C8-C9 180°; C4-C8-C9-C10 169°; C8-C9-C10-C11 95°,1.56

**C#CC[C@](C)(CC)c1c(CN)cccc1CCO**

conformer,shape,relative energy (kcal/mol)
1,C2-C3-C4-C5 -78°; C3-C4-C6-C7 36°; C3-C4-C8-C9 63°; C8-C9-C10-N11 -95°; C9-C10-N11-H32 48°,0.00
2,C2-C3-C4-C5 69°; C3-C4-C6-C7 179°; C3-C4-C8-C9 -120°; C8-C9-C10-N11 -79°; C9-C10-N11-H32 -61°,1.10
3,C2-C3-C4-C5 64°; C3-C4-C6-C7 -177°; C3-C4-C8-C9 -105°; C8-C9-C10-N11 64°; C9-C10-N11-H32 57°,1.19
4,C2-C3-C4-C5 -70°; C3-C4-C6-C7 32°; C3-C4-C8-C9 57°; C8-C9-C10-N11 134°; C9-C10-N11-H32 -61°,1.99
5,C2-C3-C4-C5 45°; C3-C4-C6-C7 175°; C3-C4-C8-C9 -76°; C8-C9-C10-N11 -114°; C9-C10-N11-H32 -178°,2.02

**C#CC[C@](C)(CN(C)[C@H]1SOC[C@@H](OC)C[C@@H]1SC)c1nnon1**

conformer,shape,relative energy (kcal/mol)
1,C2-C3-C4-C5 -62°; C3-C4-C6-N7 -78°; C4-C6-N7-C8 -115°; C6-N7-C9-S10 59°; C12-C13-O14-C15 -170°,0.00
2,C2-C3-C4-C5 61°; C3-C4-C6-N7 -174°; C4-C6-N7-C8 106°; C6-N7-C9-S10 143°; C12-C13-O14-C15 -72°,1.10
3,C2-C3-C4-C5 -61°; C3-C4-C6-N7 -177°; C4-C6-N7-C8 -106°; C6-N7-C9-S10 73°; C12-C13-O14-C15 -161°,1.52
4,C2-C3-C4-C5 -61°; C3-C4-C6-N7 57°; C4-C6-N7-C8 -116°; C6-N7-C9-S10 72°; C12-C13-O14-C15 -86°,1.57
5,C2-C3-C4-C5 177°; C3-C4-C6-N7 160°; C4-C6-N7-C8 -160°; C6-N7-C9-S10 67°; C12-C13-O14-C15 -156°,3.09

**C#CC[C@](C)(CN(C)[C@@H]1SOC[C@H](OC)C[C@@H]1SC)c1nnon1**

conformer,shape,relative energy (kcal/mol)
1,C2-C3-C4-C5 -60°; C3-C4-C6-N7 64°; C4-C6-N7-C8 105°; C6-N7-C9-S10 -72°; C12-C13-O14-C15 -77°,0.00
2,C2-C3-C4-C5 -175°; C3-C4-C6-N7 59°; C4-C6-N7-C8 -109°; C6-N7-C9-S10 -132°; C12-C13-O14-C15 154°,1.59
3,C2-C3-C4-C5 57°; C3-C4-C6-N7 172°; C4-C6-N7-C8 -74°; C6-N7-C9-S10 -93°; C12-C13-O14-C15 155°,1.67
4,C2-C3-C4-C5 61°; C3-C4-C6-N7 -173°; C4-C6-N7-C8 -95°; C6-N7-C9-S10 52°; C12-C13-O14-C15 -66°,1.88
5,C2-C3-C4-C5 -65°; C3-C4-C6-N7 163°; C4-C6-N7-C8 74°; C6-N7-C9-S10 -56°; C12-C13-O14-C15 164°,2.76